# Calculated isomers (gas phase, 298.15 K)

## C10H17NS3 (±0.2 kcal/mol)

isomer	relative enthalpy (kcal/mol)
C1CC[C@H]2SCS[C@H]3NCC[C@@]23SC1	0.0
C1CC[C@H]2SCS[C@@H]3NCC[C@]23SC1	1.3
C1CC[C@H]2SCS[C@H]3NCC[C@]23SC1	1.8
C1CC[C@H]2SCS[C@@H]3NCC[C@@]23SC1	10.1

## C15H17N5O3 (±0.3 kcal/mol)

isomer	relative enthalpy (kcal/mol)
O=C(O[C@H]1CC[C@H]2N[C@H](Cc3ncon3)N[C@H]21)c1ccccn1	0.0
O=C(O[C@H]1CC[C@@H]2N[C@H](Cc3ncon3)N[C@H]21)c1ccccn1	14.6
O=C(O[C@H]1CC[C@H]2N[C@H](Cc3ncon3)N[C@@H]21)c1ccccn1	14.7
O=C(O[C@H]1CC[C@H]2N[C@@H](Cc3ncon3)N[C@@H]21)c1ccccn1	15.1

## C11H15ClN4O5S3 (±1 kcal/mol)

isomer	relative enthalpy (kcal/mol)
Nc1cccc(/C=N/O)c1NS(=O)(=O)[C@]1(S(N)(=O)=O)SCC[C@H]1Cl	0.0
O=[N+]([O-])c1nc(NS(=O)(=O)C2CCSCC2)cc(Cl)c1SCNO	65.6

## C5H9NO2 (±0.4 kcal/mol)

isomer	relative enthalpy (kcal/mol)
C[C@H](O)[C@H](O)CC#N	0.0
CO[C@H]1C[C@@H]1C(N)=O	12.7
NC[C@H]1C=CCOO1	74.3

## C3H7NO (±0.15 kcal/mol)

isomer	relative enthalpy (kcal/mol)
N[C@H]1C[C@H]1O	0.0
N[C@H]1C[C@@H]1O	1.0

## C9H14O2 (±0.2 kcal/mol)

isomer	relative enthalpy (kcal/mol)
CCCC(=O)/C=C/CC(C)=O	0.0
CCCC(=O)/C=C\CC(C)=O	0.2

## C4H8FNO2S (±0.19 kcal/mol)

isomer	relative enthalpy (kcal/mol)
CS(=O)(=O)C/N=C/CF	0.0
CS(=O)(=O)C/N=C\CF	2.0

## C6H14NOP (±0.19 kcal/mol)

isomer	relative enthalpy (kcal/mol)
C/N=C(\CP(C)C)OC	0.0
C/N=C(/CP(C)C)OC	4.1